## Enthalpies of isomers (calculated, isolated molecules, 298.15 K)

### C8H14ClF (±0.009 eV)

isomer: enthalpy above the lowest of these (eV)
FC[C@@H]1CC[C@H](CCl)CC1: 0.076
FC[C@@H]1CC[C@@H](CCl)CC1: 0.000

### C9H12O2 (±0.009 eV)

C=C[C@H](C#CC)O/C=C/CO: 0.000
C=C[C@H](C#CC)O/C=C\CO: 0.067

### C16H28N2O3S (±0.04 eV)

CC[C@]12OCC[C@H]1[C@H]([N+](=O)[O-])C[C@H](C[C@H]1CCCN1)[C@H]2SC: 1.903
CCO[C@H]1CCCC[C@H](C)[C@@H]1CCn1ccc(S(C)(=O)=O)n1: 0.488
O=CCSC1(NNC(=O)OC2CCCCCCC2)CCCC1: 0.000
CC(=O)N[C@H]1C[C@]1(OC[C@@H]1C[C@H]2CNCC[C@H]2S1)OC(C)C: 0.067